Tautomers, computed (isolated molecules, 298.15 K, ±2 kJ/mol):

| tautomer A | tautomer B | ΔH (A to B) (kJ/mol) | ΔG (A to B) (kJ/mol) | B at equilibrium (%) |
| --- | --- | --- | --- | --- |
| C=C(O)Oc1ncccc1C(C)C | CC(=O)Oc1ncccc1C(C)C | -86.2 | -91.6 | >99 |
| C=C(O)Oc1ncccc1C1CC1 | CC(=O)Oc1ncccc1C1CC1 | -89.3 | -93.3 | >99 |
| C=C(O)OC1=NC=CCC1=S | CC(=O)Oc1ncccc1S | -205.6 | -208.2 | >99 |
| CC(=O)OC1=NC=CCC1=S | CC(=O)Oc1ncccc1S | -113.7 | -113.5 | >99 |
| C=C(O)Oc1ncccc1S | CC(=O)Oc1ncccc1S | -85.0 | -87.8 | >99 |
| C=C(O)c1ccccn1 | CC(=O)c1ccccn1 | -34.4 | -38.0 | >99 |
| C=C(O)c1cccnc1C(=C)O | CC(=O)c1cccnc1C(C)=O | -83.1 | -89.7 | >99 |
| C=C(O)c1ncccc1C(C)=O | CC(=O)c1cccnc1C(C)=O | -38.7 | -41.9 | >99 |
| C=C(O)c1cccnc1C(C)=O | CC(=O)c1cccnc1C(C)=O | -41.2 | -44.7 | >99 |
| C=C(O)c1cccnc1F | CC(=O)c1cccnc1F | -47.9 | -49.1 | >99 |